Reaction enthalpies from bond strengths, calculated (gas phase, 298.15 K, bond dissociation enthalpies in kJ/mol, ±1.9 kJ/mol):

Cc1nnn[nH]1 + OO -> Oc1nnn[nH]1 + CO: ΔH -201.5 kJ/mol
  broken: C-C in Cc1nnn[nH]1 482.1, O-O in OO 209.5
  formed: C-O in Oc1nnn[nH]1 509.0, C-O in CO 384.1

FC(F)(F)CS + CCl -> CSCC(F)(F)F + Cl: ΔH -25.9 kJ/mol
  broken: S-H in FC(F)(F)CS 367.7, C-Cl in CCl 349.7
  formed: S-C in CSCC(F)(F)F 312.2, H-Cl in Cl 431.1